Distorted molecules, calculated positions (pm) and forces (nN, ±0.014). Atoms in the order of the SMILES, hydrogens last

CN(C)CC(=O)O/N=C/[C@H]1CO1:

Energy above the relaxed shape: 237 zJ

atom x y z Fx Fy Fz
C1 254.7 -217.9 131.8 2.193 -1.866 -2.089
N2 126.3 -199.5 194.4 3.550 -4.718 0.667
C3 46.3 -317.2 175.1 -5.999 2.113 3.233
C4 72.0 -78.5 171.2 -6.782 1.333 -3.672
C5 33.5 -49.3 18.5 0.463 -7.153 -4.178
O6 42.5 -130.2 -78.9 -0.017 4.233 5.978
O7 -18.7 70.6 8.4 -1.215 3.137 -0.903
N8 -61.8 102.1 -126.2 0.905 -2.792 0.092
C9 -109.7 216.7 -131.6 -0.627 7.388 5.198
C10 -159.7 278.4 -255.1 1.312 -5.767 -3.126
C11 -259.9 378.5 -258.9 -3.081 2.660 1.527
O12 -126.2 410.9 -284.0 2.043 1.000 -0.228
H13 248.1 -230.7 19.7 -0.253 0.003 1.501
H14 320.8 -132.9 144.4 -0.051 0.428 0.659
H15 309.5 -309.1 169.9 -1.251 1.542 -0.232
H16 -55.8 -301.9 238.4 3.477 -0.604 -2.441
H17 90.9 -402.2 215.8 1.701 -1.814 1.531
H18 19.1 -345.8 75.9 -0.296 0.662 -1.708
H19 -21.6 -65.0 231.0 0.812 -0.062 -0.924
H20 132.3 0.4 193.4 3.231 3.296 1.601
H21 -111.3 296.2 -37.5 0.158 -3.590 -3.276
H22 -153.0 206.4 -341.7 -0.099 1.467 1.286
H23 -327.6 390.5 -342.8 0.078 -0.425 0.078
H24 -294.1 421.2 -163.9 -0.254 -0.467 -0.576

CS/C(CBr)=N\O:

Energy above the relaxed shape: 344 zJ

atom x y z Fx Fy Fz
C1 1.0 -108.7 -174.9 -7.689 -2.045 1.938
S2 -5.1 60.8 -133.1 0.083 2.602 2.742
C3 8.2 70.3 47.7 6.329 -8.866 1.269
C4 -72.1 152.7 126.0 -6.058 6.093 -1.217
Br5 -262.0 91.2 128.0 0.259 -0.274 0.023
N6 81.0 -10.0 133.4 0.149 1.446 -8.269
O7 188.6 -101.2 39.8 -8.092 6.512 -6.564
H8 -41.6 -111.9 -273.9 0.430 0.283 -0.992
H9 -83.9 -170.8 -116.5 3.606 2.124 -1.356
H10 93.7 -150.2 -169.2 3.766 -1.943 0.407
H11 -52.5 170.7 228.1 1.278 -0.481 1.436
H12 -88.8 251.2 75.6 0.601 -1.037 0.766
H13 220.1 -127.2 115.8 5.339 -4.415 9.819